**Calculated reaction thermochemistry (gas phase, 298.15 K, from a machine-learned potential, ±3 kJ/mol)**

| reaction | type | ΔH (kJ/mol) |
| --- | --- | --- |
| NCS + O=C(O)COP(=O)(O)O → O=C(COP(=O)(O)O)NCS + O | reverse of the hydrolysis of the C(=O)-N bond | -28 |
| O=C(COS(=O)(=O)O)NCC(Cl)c1ccccc1 + Cl → O=C(COS(=O)(=O)O)NCCc1ccccc1 + ClCl | reverse of the chlorination of a saturated carbon | 119 |
| O=C(CO[N+](=O)[O-])NCCl + Br → O=C(CO[N+](=O)[O-])NCBr + Cl | reverse of the exchange of bromine for chlorine | -6 |
| O=C(CO[N+](=O)[O-])NCc1ccccc1[N+](=O)[O-] + O → O=C(CO[N+](=O)[O-])NCc1ccccc1 + O[N+](=O)[O-] | reverse of the nitration of the aromatic ring with nitric acid | 119 |